## Conformers (computed, isolated molecules, atoms numbered as in the SMILES, hydrogens last, ±0.004 eV)

### CO/C(COC(C)=O)=N\CC1CCC1

conformer,shape,ΔE (eV)
1,C1-O2-C3-C4 -14°; O2-C3-C4-O5 -179°; C3-C4-O5-C6 -75°; C4-O5-C6-C7 167°; C3-N9-C10-C11 -162°,0.000
2,C1-O2-C3-C4 -13°; O2-C3-C4-O5 -66°; C3-C4-O5-C6 178°; C4-O5-C6-C7 179°; C3-N9-C10-C11 -172°,0.025
3,C1-O2-C3-C4 -10°; O2-C3-C4-O5 178°; C3-C4-O5-C6 -74°; C4-O5-C6-C7 168°; C3-N9-C10-C11 -178°,0.034
4,C1-O2-C3-C4 17°; O2-C3-C4-O5 65°; C3-C4-O5-C6 -175°; C4-O5-C6-C7 -179°; C3-N9-C10-C11 -99°,0.038

### CO/C(COC(C)=O)=N/CNC(C)=O

conformer,shape,ΔE (eV)
1,C1-O2-C3-C4 -179°; O2-C3-C4-O5 111°; C3-C4-O5-C6 164°; C4-O5-C6-C7 -178°; C3-N9-C10-N11 121°,0.000
2,C1-O2-C3-C4 177°; O2-C3-C4-O5 133°; C3-C4-O5-C6 153°; C4-O5-C6-C7 176°; C3-N9-C10-N11 -56°,0.010
3,C1-O2-C3-C4 178°; O2-C3-C4-O5 155°; C3-C4-O5-C6 -69°; C4-O5-C6-C7 179°; C3-N9-C10-N11 -163°,0.043
4,C1-O2-C3-C4 179°; O2-C3-C4-O5 -18°; C3-C4-O5-C6 -68°; C4-O5-C6-C7 177°; C3-N9-C10-N11 174°,0.046
5,C1-O2-C3-C4 177°; O2-C3-C4-O5 129°; C3-C4-O5-C6 165°; C4-O5-C6-C7 -175°; C3-N9-C10-N11 -157°,0.057

### CO/C(COC(C)=O)=N\CNC(C)=O

conformer,shape,ΔE (eV)
1,C1-O2-C3-C4 -54°; O2-C3-C4-O5 -31°; C3-C4-O5-C6 -68°; C4-O5-C6-C7 177°; C3-N9-C10-N11 -121°,0.000
2,C1-O2-C3-C4 -9°; O2-C3-C4-O5 -67°; C3-C4-O5-C6 177°; C4-O5-C6-C7 178°; C3-N9-C10-N11 -178°,0.002
3,C1-O2-C3-C4 -6°; O2-C3-C4-O5 178°; C3-C4-O5-C6 -76°; C4-O5-C6-C7 171°; C3-N9-C10-N11 177°,0.019
4,C1-O2-C3-C4 -8°; O2-C3-C4-O5 -69°; C3-C4-O5-C6 177°; C4-O5-C6-C7 178°; C3-N9-C10-N11 -180°,0.083

### CO/C(COC(C)=O)=N\CO

conformer,shape,ΔE (eV)
1,C1-O2-C3-C4 -12°; O2-C3-C4-O5 -66°; C3-C4-O5-C6 177°; C4-O5-C6-C7 178°; C3-N9-C10-O11 -168°,0.000
2,C1-O2-C3-C4 -3°; O2-C3-C4-O5 -68°; C3-C4-O5-C6 176°; C4-O5-C6-C7 178°; C3-N9-C10-O11 173°,0.008
3,C1-O2-C3-C4 8°; O2-C3-C4-O5 -179°; C3-C4-O5-C6 77°; C4-O5-C6-C7 -172°; C3-N9-C10-O11 -173°,0.009

### CO/C(COC(C)=O)=N\C[Si](C)(C)C

conformer,shape,ΔE (eV)
1,C1-O2-C3-C4 16°; O2-C3-C4-O5 66°; C3-C4-O5-C6 -179°; C4-O5-C6-C7 -179°; C3-N9-C10-Si11 -95°,0.000
2,C1-O2-C3-C4 -18°; O2-C3-C4-O5 -64°; C3-C4-O5-C6 178°; C4-O5-C6-C7 178°; C3-N9-C10-Si11 -93°,0.012
3,C1-O2-C3-C4 -30°; O2-C3-C4-O5 -51°; C3-C4-O5-C6 -79°; C4-O5-C6-C7 177°; C3-N9-C10-Si11 96°,0.022
4,C1-O2-C3-C4 -28°; O2-C3-C4-O5 -52°; C3-C4-O5-C6 -86°; C4-O5-C6-C7 178°; C3-N9-C10-Si11 -95°,0.074

### CO/C(COC(C)=O)=N/Cc1ccc(N)cc1

conformer,shape,ΔE (eV)
1,C1-O2-C3-C4 180°; O2-C3-C4-O5 -26°; C3-C4-O5-C6 -67°; C4-O5-C6-C7 175°; C3-N9-C10-C11 70°,0.000
2,C1-O2-C3-C4 -179°; O2-C3-C4-O5 -105°; C3-C4-O5-C6 -136°; C4-O5-C6-C7 179°; C3-N9-C10-C11 92°,0.035
3,C1-O2-C3-C4 -180°; O2-C3-C4-O5 -103°; C3-C4-O5-C6 -171°; C4-O5-C6-C7 -179°; C3-N9-C10-C11 86°,0.046
4,C1-O2-C3-C4 179°; O2-C3-C4-O5 -15°; C3-C4-O5-C6 -70°; C4-O5-C6-C7 175°; C3-N9-C10-C11 175°,0.047
5,C1-O2-C3-C4 -179°; O2-C3-C4-O5 62°; C3-C4-O5-C6 -176°; C4-O5-C6-C7 179°; C3-N9-C10-C11 -78°,0.074